**Calculated geometry (gas phase, Å, at the energy minimum)**

31
C11H18O2
C 0.0243 -2.2189 0.2877
H 2.0650 -2.2762 1.2013
H 0.8425 -4.2222 0.1279
C -1.1435 -1.5395 1.0101
O 0.9251 0.6016 0.0369
H -2.8632 1.7123 0.1300
C 0.4027 2.8533 -0.4239
C -2.0791 2.1890 -0.4437
H -1.0470 -1.6535 2.0902
H 1.6016 3.7527 -1.8979
H 2.3636 2.0009 -0.4950
H -2.0876 -1.9928 0.7014
H 0.1361 -3.8580 1.7067
H -1.0995 -2.4968 -1.5404
C 1.7173 -0.3465 0.6136
H -1.1767 -0.4762 0.7783
H -0.9127 -4.1707 0.3197
C 0.0236 -3.7070 0.6322
C -0.1513 -2.0571 -1.2253
C 1.3408 -1.6206 0.7346
H 2.6833 -0.0007 0.9641
C 1.4498 1.9242 0.0984
H 1.6877 2.1658 1.1404
H 0.6533 -2.5607 -1.7619
H -1.9557 1.8636 -1.4686
C 0.6379 3.7177 -1.4096
C -0.9181 2.7557 0.2463
H -0.1319 4.4031 -1.7325
H -0.8890 2.6633 1.3281
O -1.9539 3.6000 -0.2420
H -0.1454 -1.0059 -1.5072
SMILES: C=C(CO/C=C\C(C)(C)C)[C@@H]1CO1

34
C11H21NO
H 3.2468 1.1934 4.2531
N 2.3391 0.8338 2.4283
C -1.0624 -0.0976 -1.1517
C -2.0095 -0.3474 -3.4168
C 1.3169 0.4210 0.2320
H 1.6191 0.4907 -0.8141
C -2.3390 -0.3334 -1.9209
H -1.5248 0.5827 -3.7166
H 0.2596 0.5359 2.4915
H 3.7931 -0.0483 -0.4928
C -3.2998 0.8251 -1.6377
H 0.6604 1.2662 0.4603
H -3.9347 -1.7617 -2.1281
H -0.5644 0.8401 -1.3680
C 1.1382 0.3712 3.1063
H -2.3771 -2.5020 -1.7645
C 3.5105 0.8004 3.2740
H -3.5671 0.8562 -0.5814
H 4.6466 0.1272 1.1332
H -2.8432 1.7802 -1.9008
H 1.0243 0.9377 4.0285
H -3.2836 -1.6713 -0.4914
H -4.2143 0.7148 -2.2228
C -0.5328 -0.9498 -0.2701
H 4.2926 1.4263 2.8488
O 0.6147 -0.7982 0.4420
C 3.7315 0.1546 0.5648
H -2.9201 -0.4602 -4.0078
H -0.9920 -1.8972 -0.0298
C -3.0181 -1.6467 -1.5487
H -1.3380 -1.1720 -3.6553
H 3.9081 -0.2154 3.3985
H 1.1849 -0.6960 3.3504
C 2.5347 0.4396 1.1077
SMILES: C=C(CO/C=C/C(C)(C)C)N(C)C

35
C14H19NO
C -2.9450 -0.4808 -0.8580
H 3.6194 2.1433 1.1952
H 0.1344 0.8311 -3.9846
H 2.9422 -1.3802 2.2842
H -1.4866 0.1507 -4.5508
C 3.6958 1.1999 1.7377
H 1.5015 -1.0047 3.2416
H 3.0909 -0.4701 3.7860
C 0.9063 -0.5743 0.4898
H 2.2929 1.8924 3.9642
H 4.3226 1.3639 2.6157
C -0.1606 0.4058 -1.3677
H 0.6855 1.3941 3.4158
C 1.6680 1.7302 3.0845
H 4.1901 0.4752 1.0907
C -2.3560 -0.6546 -2.1099
C -1.0948 0.0250 -2.4758
C -3.0162 -1.5000 -3.0022
H -4.7319 -2.7493 -3.3093
H 0.7571 0.8330 -1.7793
H 1.3089 1.4830 0.3618
H -4.6181 -0.9786 0.3886
H 1.0334 -1.5138 1.0061
H -2.5943 -1.7174 -3.9730
H -0.6177 1.1582 -0.7146
H 1.5464 2.6871 2.5750
C -4.2134 -2.0906 -2.6244
C -4.1485 -1.1146 -0.5771
N -4.7925 -1.9099 -1.4341
C 1.4558 0.5645 0.9183
C 2.3106 0.6963 2.1550
H -2.4834 0.1377 -0.1021
O 0.1311 -0.7558 -0.6129
C 2.4656 -0.6216 2.9059
C -0.7994 0.3450 -3.7402
SMILES: C=C(CO/C=C/C(C)(C)C)c1ccncc1